Calculated forces (±0.014 nN), one bond to hydrogen stretched or pressed. Atoms in the order of the SMILES, hydrogens last

molecule,bond,relaxed length (pm),length (pm),"force on H, away from its neighbour (nN)",energy above the relaxed shape (zJ)
C[Si](C)(C)/C=N\OC(=O)Cc1cccs1,C1–H18,109.1,141.9,-7.167,159
C=C(C)c1ccc(-c2ccccc2)[nH]1,C13–H26,108.3,99.6,6.151,24
C=C/C(CF)=N/C,C7–H15,109.1,119.9,-4.143,25
C=CCCOC(F)(F)F,C3–H14,109.2,96.1,10.076,58
O=C(CC(F)(F)F)[C@@H](O)c1ccccc1,C15–H24,108.1,95.2,10.691,61
CC#CCC(=O)/C=C(/O)c1ccc(F)cc1,C16–H27,108.2,99.5,6.273,25